## Heats of reaction, calculated (gas phase, 298.15 K, ±0.02 to 0.05 eV)

reaction	type	heat of reaction (eV)	ΔG (eV)
CSC#CCc1ccc([N+](=O)[O-])cc1 + OO ⇌ CS(=O)C#CCc1ccc([N+](=O)[O-])cc1 + O	oxidation of the sulfur atom with hydrogen peroxide	-1.939	-1.869
O=CN1CCC(F)C1 + ClCl ⇌ O=CN1CCC(F)C1Cl + Cl	chlorination of a saturated carbon	-1.364	-1.344
COCSCF + ClCl ⇌ FCSCOCCl + Cl	chlorination of a saturated carbon	-1.371	-1.338
CC(=O)NCOC(=O)C(O)C(=O)O + O ⇌ CC(=O)NCO + O=C(O)C(O)C(=O)O	hydrolysis of the C(=O)-O bond	-0.017	-0.058
O=C(O)COC(=O)C(O)C(=O)O + C ⇌ CC(O)C(=O)O + O=COCC(=O)O	exchange of groups with methane	0.180	0.054
CSC(C=O)S(=O)(=O)c1nc2nc(S(N)(=O)=O)c(Br)nc2[nH]1 + CN ⇌ CN=CC(SC)S(=O)(=O)c1nc2nc(S(N)(=O)=O)c(Br)nc2[nH]1 + O	imine formation with methylamine	-0.349	-0.279